Calculated positions (Å) and forces (eV/Å, ±0.009), distorted molecules. Atoms in the order of the SMILES, hydrogens last

**COC(=O)[C@H]1COC(=O)[C@@H]1C(C)C**

Energy above the relaxed shape: 1.67 eV

27
positions, forces
C 3.57 -0.17 0.05 0.80 3.84 -3.05
O 2.24 -0.16 -0.58 3.72 2.85 -1.27
C 1.40 -0.88 0.01 -1.65 -2.94 2.72
O 1.70 -1.60 0.96 -0.91 0.48 -0.64
C 0.03 -0.80 -0.62 2.13 4.04 -0.28
C -0.37 -2.08 -1.15 -0.10 -2.55 -2.58
O -1.78 -2.01 -1.19 -0.66 -0.33 0.41
C -2.22 -1.14 -0.22 0.00 -1.13 -1.79
O -3.38 -1.02 -0.06 -1.10 0.51 0.78
C -1.05 -0.44 0.36 -0.49 -0.89 1.38
C -1.42 0.99 0.69 4.16 0.97 -0.89
C -1.70 1.83 -0.53 -5.28 0.99 1.28
C -0.21 1.67 1.40 1.92 -5.04 -0.58
H 3.59 0.23 1.05 -0.45 0.10 0.46
H 3.97 -1.10 -0.01 0.82 -2.70 0.14
H 4.28 0.51 -0.65 -1.98 -1.39 1.65
H 0.11 0.03 -1.42 -0.32 -1.39 0.99
H -0.06 -2.27 -2.24 -0.13 0.17 1.85
H -0.02 -2.89 -0.48 -0.25 0.25 -0.48
H -0.84 -1.02 1.30 -0.02 0.66 -0.52
H -2.23 0.96 1.32 -1.91 0.05 1.37
H -2.63 1.44 -1.04 1.05 0.14 0.16
H -2.09 2.88 -0.24 0.93 -1.39 -0.16
H -0.96 1.96 -1.21 2.33 0.15 -1.73
H 0.15 1.02 2.28 -0.48 0.83 -1.16
H -0.43 2.57 1.77 -1.02 3.80 1.36
H 0.69 1.76 0.72 -1.11 -0.10 0.57

**CC(=O)C[C@H](CO)CC(=O)O**

Energy above the relaxed shape: 0.69 eV

23
positions, forces
C -0.61 -2.23 -1.87 0.50 -0.43 -0.76
C -0.42 -1.56 -0.58 -1.57 -0.13 2.99
O -1.23 -1.75 0.39 2.10 0.51 -2.61
C 0.82 -0.68 -0.46 -2.00 0.05 1.78
C 0.78 0.40 0.65 0.59 -0.16 0.93
C 0.90 -0.15 2.12 -1.72 0.26 -1.47
O -0.35 -0.50 2.69 -0.33 -1.06 -1.10
C -0.37 1.42 0.56 0.43 -1.41 -0.55
C -0.26 2.27 -0.68 -4.35 -0.03 2.56
O 0.54 2.19 -1.51 3.48 -0.05 -3.01
O -1.38 3.07 -0.83 -0.14 -2.81 4.39
H -0.88 -1.53 -2.65 0.05 0.24 -0.06
H 0.33 -2.72 -2.18 0.04 0.28 0.02
H -1.34 -3.01 -1.84 -0.74 -0.43 0.27
H 1.63 -1.35 -0.29 0.70 -0.40 0.02
H 0.94 -0.18 -1.38 0.42 0.52 -1.42
H 1.72 0.92 0.51 0.11 0.27 -0.09
H 1.61 -0.96 2.11 0.37 -0.74 0.11
H 1.29 0.62 2.74 0.34 0.65 0.43
H -0.83 -1.08 2.03 0.96 1.04 1.08
H -1.33 0.88 0.58 0.26 0.57 -0.10
H -0.32 2.04 1.43 -0.17 0.55 0.61
H -1.26 3.58 -1.54 0.66 2.69 -4.00

**COC(=O)C=C=CCc1ccc(OC)cc1**

Energy above the relaxed shape: 7.58 eV

30
positions, forces
C -1.54 3.48 -2.44 -8.00 11.21 4.11
O -1.20 2.37 -2.65 3.83 -16.25 -3.93
C -0.08 1.81 -2.32 7.22 3.89 5.28
O 0.84 2.64 -1.56 -5.00 -4.33 -4.22
C 0.31 0.36 -2.56 0.21 1.74 1.00
C 1.48 -0.15 -2.10 -11.54 5.26 -4.75
C 2.52 -0.61 -1.80 10.76 -3.90 4.49
C 2.71 -1.12 -0.29 1.19 0.73 -1.38
C 1.46 -0.95 0.57 3.75 -1.18 -2.88
C 1.03 0.29 0.87 -4.85 2.08 4.33
C -0.22 0.43 1.72 6.44 -0.12 -2.80
C -0.78 -0.80 2.13 2.19 3.54 -2.50
O -1.82 -0.51 2.73 -9.05 -0.91 4.89
C -2.76 -1.65 3.10 3.63 -0.07 3.17
C -0.44 -1.97 1.68 3.99 -7.18 -2.76
C 0.85 -2.09 0.85 -5.32 -1.18 2.63
H -0.87 4.19 -2.73 1.80 2.78 -1.83
H -1.59 3.71 -1.37 -0.22 0.11 0.69
H -2.66 3.57 -2.79 2.29 0.67 0.24
H -0.51 -0.17 -3.00 0.00 -0.87 -0.23
H 3.46 -0.63 -2.43 -1.32 -0.01 0.63
H 3.04 -2.14 -0.50 -0.55 -0.47 0.65
H 3.63 -0.69 0.18 -0.88 0.24 -0.58
H 1.59 1.16 0.72 0.57 0.85 -0.69
H -0.37 1.43 2.17 -0.61 -1.06 -0.36
H -3.61 -1.25 3.72 1.14 -0.22 -0.97
H -1.97 -2.33 3.84 -2.72 1.49 -1.94
H -3.06 -2.27 2.26 0.01 0.30 -0.24
H -0.95 -3.02 1.93 0.95 2.78 -0.50
H 1.11 -3.03 0.37 0.09 0.07 0.44

**C#CC(=O)C(=O)P(C)C**

Energy above the relaxed shape: 5.14 eV

16
positions, forces
C 1.94 2.75 2.26 -10.56 -8.02 -11.03
C 1.09 2.26 1.31 6.56 4.22 8.35
C 0.18 1.66 0.30 21.96 -11.27 10.99
O -0.59 2.20 -0.11 -20.13 11.73 -10.95
C 0.92 0.32 -0.11 -12.42 1.70 -4.35
O 1.89 -0.13 0.15 8.96 -2.96 2.72
P -0.44 -0.56 -1.30 1.51 2.12 -1.65
C -1.96 -0.53 -0.37 1.94 -3.72 3.44
C 0.17 -2.19 -1.13 2.98 0.09 -0.33
H 2.49 3.33 2.75 4.48 4.52 4.12
H -1.74 -0.99 0.71 -0.63 1.23 -1.83
H -2.65 -1.24 -0.77 -0.70 -0.52 -0.73
H -2.37 0.39 -0.31 -1.26 2.75 0.25
H 1.22 -2.32 -1.54 -0.96 0.65 0.46
H -0.35 -2.88 -1.68 -1.74 -1.73 -1.21
H 0.21 -2.46 -0.13 0.02 -0.81 1.73